Isomers, calculated (isolated molecules, 298.15 K)

C2H5NO2 (±0.6 kJ/mol):

isomer: enthalpy above the lowest of these (kJ/mol)
C/C(O)=N/O: 0
C/C(O)=N\O: 17

C8H11BN6O4S (±1.3 kJ/mol):

OB(O)Sc1cn(/C=N/OCOCn2ccnn2)cn1: 0
OB(O)Sc1cn(/C=N\OCOCn2ccnn2)cn1: 45